Computed tautomers (gas phase, 298.15 K, from a machine-learned potential, ±0.4 kcal/mol):

tautomer A            tautomer B           ΔH (A to B) (kcal/mol)  ΔG (A to B) (kcal/mol)
CC(C=[N+]([O-])O)OO   CC(C[N+](=O)[O-])OO  -13.3                   -12.1
CC=C1C=NC(N)=N1       C=Cc1c[nH]c(N)n1     -1.1                    -0.9
C=Cc1cnc(N)[nH]1      C=Cc1c[nH]c(N)n1     0.1                     0.2
CCC1=NC(=N)N=C1       C=Cc1c[nH]c(N)n1     -13.0                   -12.8
C=Cc1c[nH]c(=N)[nH]1  C=Cc1c[nH]c(N)n1     -9.4                    -9.0
CS(=O)CC(=CO)N=O      CS(=O)CC(C=O)N=O     12.3                    10.8
CS(=O)CC(C=O)=NO      CS(=O)CC(C=O)N=O     18.7                    18.3